# Conformers, computed (isolated molecules, atoms numbered as in the SMILES, hydrogens last, from a machine-learned potential, ±0.1 kcal/mol)

## C[P@](CF)[C@H](OC(=O)n1nnnc1Br)[C@@H](O)CO

{"conformer": "1", "shape": "C1-P2-C3-F4 -44°; C1-P2-C5-O6 40°; P2-C5-O6-C7 121°; C5-O6-C7-O8 -15°; O6-C7-N9-N10 -20°", "energy_above_the_lowest_kcal_per_mol": 0.00}
{"conformer": "2", "shape": "C1-P2-C3-F4 -35°; C1-P2-C5-O6 165°; P2-C5-O6-C7 133°; C5-O6-C7-O8 -10°; O6-C7-N9-N10 0°", "energy_above_the_lowest_kcal_per_mol": 1.07}
{"conformer": "3", "shape": "C1-P2-C3-F4 -45°; C1-P2-C5-O6 -120°; P2-C5-O6-C7 68°; C5-O6-C7-O8 1°; O6-C7-N9-N10 0°", "energy_above_the_lowest_kcal_per_mol": 1.53}
{"conformer": "4", "shape": "C1-P2-C3-F4 -46°; C1-P2-C5-O6 32°; P2-C5-O6-C7 109°; C5-O6-C7-O8 12°; O6-C7-N9-N10 12°; hydrogen bond O16-H···O18 2.26 Å", "energy_above_the_lowest_kcal_per_mol": 1.90}
{"conformer": "5", "shape": "C1-P2-C3-F4 -52°; C1-P2-C5-O6 -77°; P2-C5-O6-C7 -68°; C5-O6-C7-O8 2°; O6-C7-N9-N10 -3°; hydrogen bond O16-H···O8 1.96 Å", "energy_above_the_lowest_kcal_per_mol": 2.39}

## C[P@](CF)[C@@H](OC(=O)n1nnnc1Br)[C@H](O)CO

{"conformer": "1", "shape": "C1-P2-C3-F4 178°; C1-P2-C5-O6 49°; P2-C5-O6-C7 -138°; C5-O6-C7-O8 4°; O6-C7-N9-N10 -10°", "energy_above_the_lowest_kcal_per_mol": 0.00}
{"conformer": "2", "shape": "C1-P2-C3-F4 -55°; C1-P2-C5-O6 144°; P2-C5-O6-C7 -132°; C5-O6-C7-O8 -13°; O6-C7-N9-N10 -15°; hydrogen bond O16-H···O18 2.04 Å", "energy_above_the_lowest_kcal_per_mol": 0.20}
{"conformer": "3", "shape": "C1-P2-C3-F4 179°; C1-P2-C5-O6 49°; P2-C5-O6-C7 -142°; C5-O6-C7-O8 -2°; O6-C7-N9-N10 -10°; hydrogen bond O18-H···O16 2.22 Å", "energy_above_the_lowest_kcal_per_mol": 1.51}
{"conformer": "4", "shape": "C1-P2-C3-F4 -40°; C1-P2-C5-O6 91°; P2-C5-O6-C7 -88°; C5-O6-C7-O8 -7°; O6-C7-N9-N10 -6°", "energy_above_the_lowest_kcal_per_mol": 1.88}
{"conformer": "5", "shape": "C1-P2-C3-F4 61°; C1-P2-C5-O6 53°; P2-C5-O6-C7 -104°; C5-O6-C7-O8 5°; O6-C7-N9-N10 9°", "energy_above_the_lowest_kcal_per_mol": 2.20}

## C[P@](CF)[C@@H](OC(=O)n1nnnc1Br)[C@@H](O)CO

{"conformer": "1", "shape": "C1-P2-C3-F4 -48°; C1-P2-C5-O6 172°; P2-C5-O6-C7 73°; C5-O6-C7-O8 11°; O6-C7-N9-N10 17°; hydrogen bond O16-H···O8 2.04 Å", "energy_above_the_lowest_kcal_per_mol": 0.00}
{"conformer": "2", "shape": "C1-P2-C3-F4 -41°; C1-P2-C5-O6 95°; P2-C5-O6-C7 -92°; C5-O6-C7-O8 0°; O6-C7-N9-N10 18°; hydrogen bond O16-H···O18 2.27 Å", "energy_above_the_lowest_kcal_per_mol": 0.60}
{"conformer": "3", "shape": "C1-P2-C3-F4 77°; C1-P2-C5-O6 61°; P2-C5-O6-C7 -106°; C5-O6-C7-O8 6°; O6-C7-N9-N10 -2°", "energy_above_the_lowest_kcal_per_mol": 0.71}
{"conformer": "4", "shape": "C1-P2-C3-F4 80°; C1-P2-C5-O6 63°; P2-C5-O6-C7 -124°; C5-O6-C7-O8 -6°; O6-C7-N9-N10 -12°", "energy_above_the_lowest_kcal_per_mol": 1.64}
{"conformer": "5", "shape": "C1-P2-C3-F4 -47°; C1-P2-C5-O6 173°; P2-C5-O6-C7 -133°; C5-O6-C7-O8 7°; O6-C7-N9-N10 175°; hydrogen bond O16-H···O18 2.18 Å", "energy_above_the_lowest_kcal_per_mol": 2.16}